# Conformers, calculated (isolated molecules, atoms numbered as in the SMILES, hydrogens last, ±0.4 kJ/mol)

## O/C=C\C=C/C(F)F

conformer  shape                                                   relative energy (kJ/mol)
1          H9-O1-C2-C3 0°; C2-C3-C4-C5 -52°; C4-C5-C6-F7 107°      0.0
2          H9-O1-C2-C3 179°; C2-C3-C4-C5 -180°; C4-C5-C6-F7 -122°  0.4
3          H9-O1-C2-C3 0°; C2-C3-C4-C5 -180°; C4-C5-C6-F7 122°     1.4

## CS(=O)(=O)c1cnc2c(S(N)(=O)=O)c(OCC=O)cnc2n1

conformer  shape                                                                                                                                    relative energy (kJ/mol)
1          C1-S2-C5-C6 -167°; C8-C9-S10-N11 -48°; C9-S10-N11-H27 -139°; C9-C14-O15-C16 67°; C14-O15-C16-C17 70°                                     0.0
2          C1-S2-C5-C6 168°; C8-C9-S10-N11 -47°; C9-S10-N11-H27 -141°; C9-C14-O15-C16 65°; C14-O15-C16-C17 66°                                      0.4
3          C1-S2-C5-C6 172°; C8-C9-S10-N11 57°; C9-S10-N11-H27 147°; C9-C14-O15-C16 79°; C14-O15-C16-C17 80°                                        3.7
4          C1-S2-C5-C6 175°; C8-C9-S10-N11 57°; C9-S10-N11-H27 67°; C9-C14-O15-C16 101°; C14-O15-C16-C17 -70°; hydrogen bond N11-H···N7 2.28 Å      4.7
5          C1-S2-C5-C6 170°; C8-C9-S10-N11 130°; C9-S10-N11-H27 -133°; C9-C14-O15-C16 -97°; C14-O15-C16-C17 149°; hydrogen bond N11-H···O18 2.07 Å  6.3

## CN1CCC[C@@H](C(N)=O)C1

conformer  shape                                                                            relative energy (kJ/mol)
1          C5-C6-C7-N8 -125°; C6-C7-N8-H21 -179°; C1 on N2 equatorial; C7 on C6 equatorial  0.0
2          C5-C6-C7-N8 61°; C6-C7-N8-H21 -174°; C1 on N2 equatorial; C7 on C6 equatorial    6.8
3          C5-C6-C7-N8 79°; C6-C7-N8-H21 -172°; hydrogen bond N8-H···N2 2.22 Å              15.0

## CO[C@@]12[C@H](CC[C@@H]1CS)C[C@@H]1C[C@@H]12

conformer  shape                                                  relative energy (kJ/mol)
1          C1-O2-C3-C4 180°; C6-C7-C8-S9 64°; C7-C8-S9-H25 63°    0.0
2          C1-O2-C3-C4 179°; C6-C7-C8-S9 163°; C7-C8-S9-H25 -66°  0.7
3          C1-O2-C3-C4 179°; C6-C7-C8-S9 155°; C7-C8-S9-H25 49°   2.1
4          C1-O2-C3-C4 180°; C6-C7-C8-S9 68°; C7-C8-S9-H25 -180°  2.2

## CO[C@@H]1C[C@@H](C(N)=O)C(=O)O1

conformer  shape                                                                                     relative energy (kJ/mol)
1          C1-O2-C3-C4 -179°; C4-C5-C6-N7 164°; C5-C6-N7-H19 -175°; hydrogen bond N7-H···O10 2.06 Å  0.0
2          C1-O2-C3-C4 -174°; C4-C5-C6-N7 170°; C5-C6-N7-H19 -174°; hydrogen bond N7-H···O10 2.21 Å  6.0
3          C1-O2-C3-C4 55°; C4-C5-C6-N7 166°; C5-C6-N7-H19 -20°; hydrogen bond N7-H···O10 2.07 Å     13.0
4          C1-O2-C3-C4 -87°; C4-C5-C6-N7 161°; C5-C6-N7-H19 -19°; hydrogen bond N7-H···O10 2.05 Å    15.2

## CO[C@@H]1C[C@H](C(N)=O)C(=O)O1

conformer  shape                                                                                    relative energy (kJ/mol)
1          C1-O2-C3-C4 -178°; C4-C5-C6-N7 -160°; C5-C6-N7-H19 10°; hydrogen bond N7-H···O10 2.13 Å  0.0
2          C1-O2-C3-C4 -175°; C4-C5-C6-N7 -159°; C5-C6-N7-H19 18°; hydrogen bond N7-H···O10 2.03 Å  1.9
3          C1-O2-C3-C4 56°; C4-C5-C6-N7 -166°; C5-C6-N7-H19 14°; hydrogen bond N7-H···O10 2.10 Å    5.3
4          C1-O2-C3-C4 -72°; C4-C5-C6-N7 -160°; C5-C6-N7-H19 177°; hydrogen bond N7-H···O10 2.21 Å  10.3
5          C1-O2-C3-C4 59°; C4-C5-C6-N7 -164°; C5-C6-N7-H19 175°; hydrogen bond N7-H···O10 2.05 Å   11.3